# Calculated conformers (gas phase, atoms numbered as in the SMILES, hydrogens last, from a machine-learned potential, ±0.1 kcal/mol)

## CC(C)(C)C[P@H]c1ccc([N+](=O)[O-])cc1

conformer: shape | energy above the lowest (kcal/mol)
- 1: C1-C2-C5-P6 64°; C2-C5-P6-C7 -178°; C5-P6-C7-C8 -103°; C9-C10-N11-O12 -1° | 0.00
- 2: C1-C2-C5-P6 175°; C2-C5-P6-C7 -95°; C5-P6-C7-C8 -57°; C9-C10-N11-O12 -1° | 0.27
- 3: C1-C2-C5-P6 57°; C2-C5-P6-C7 63°; C5-P6-C7-C8 -121°; C9-C10-N11-O12 -179° | 1.12

## CC(C)(C)[P@H]C[SiH3]

- 1: C1-C2-P5-C6 171°; C2-P5-C6-Si7 -170° | 0.00
- 2: C1-C2-P5-C6 178°; C2-P5-C6-Si7 104° | 1.67

## CC(C)(C)[P@H]Cc1ccc(C#N)cc1

- 1: C1-C2-P5-C6 -83°; C2-P5-C6-C7 75°; P5-C6-C7-C8 -123° | 0.00
- 2: C1-C2-P5-C6 49°; C2-P5-C6-C7 -170°; P5-C6-C7-C8 -82° | 0.16

## CC(C)C[P@H]C(C)C

- 1: C1-C2-C4-P5 68°; C2-C4-P5-C6 170°; C4-P5-C6-C7 -161° | 0.00
- 2: C1-C2-C4-P5 -64°; C2-C4-P5-C6 -175°; C4-P5-C6-C7 78° | 0.37
- 3: C1-C2-C4-P5 -163°; C2-C4-P5-C6 66°; C4-P5-C6-C7 -161° | 0.41
- 4: C1-C2-C4-P5 66°; C2-C4-P5-C6 -180°; C4-P5-C6-C7 -162° | 0.49
- 5: C1-C2-C4-P5 -175°; C2-C4-P5-C6 -102°; C4-P5-C6-C7 -60° | 0.67

## CC(C)C[P@H]OC(F)(F)F

- 1: C1-C2-C4-P5 -66°; C2-C4-P5-O6 -78°; C4-P5-O6-C7 129°; P5-O6-C7-F8 -178° | 0.00
- 2: C1-C2-C4-P5 -64°; C2-C4-P5-O6 -76°; C4-P5-O6-C7 128°; P5-O6-C7-F8 -57° | 0.00
- 3: C1-C2-C4-P5 -168°; C2-C4-P5-O6 45°; C4-P5-O6-C7 117°; P5-O6-C7-F8 64° | 0.45
- 4: C1-C2-C4-P5 -62°; C2-C4-P5-O6 176°; C4-P5-O6-C7 120°; P5-O6-C7-F8 -177° | 0.97
- 5: C1-C2-C4-P5 -174°; C2-C4-P5-O6 162°; C4-P5-O6-C7 123°; P5-O6-C7-F8 -56° | 1.00

## CC(C)C[P@H][S@](C)=O

- 1: C1-C2-C4-P5 -59°; C2-C4-P5-S6 -91°; C4-P5-S6-C7 95° | 0.00
- 2: C1-C2-C4-P5 -66°; C2-C4-P5-S6 159°; C4-P5-S6-C7 80° | 0.30
- 3: C1-C2-C4-P5 -167°; C2-C4-P5-S6 89°; C4-P5-S6-C7 88° | 0.30
- 4: C1-C2-C4-P5 -74°; C2-C4-P5-S6 147°; C4-P5-S6-C7 78° | 0.39
- 5: C1-C2-C4-P5 -167°; C2-C4-P5-S6 61°; C4-P5-S6-C7 166° | 1.33